A distorted molecule, calculated positions (pm), relaxed positions (pm), forces (nN, ±0.014) and work on the way back, half of force times distance (zJ). Atoms in the order of the SMILES, hydrogens last

# CC(=O)C[C@@H](C=O)c1ccc([N+](=O)[O-])cc1

atom x y z x0 y0 z0 Fx Fy Fz work
C1 -406.5 126.7 -102.3 -405.3 133.0 -92.1 2.825 4.708 12.950 83
C2 -257.7 177.4 -61.5 -264.6 176.1 -61.5 -6.708 -0.565 -4.464 24
O3 -240.9 294.8 -47.4 -234.5 292.1 -44.2 1.546 0.935 0.991 5
C4 -156.8 67.8 -62.5 -160.5 66.0 -54.5 -2.783 0.961 1.947 12
C5 -52.3 114.1 23.7 -38.8 108.5 26.1 9.833 -0.947 3.432 73
C6 -71.0 125.6 170.6 -76.1 129.1 171.5 -10.912 0.223 1.902 29
O7 -189.6 104.5 218.4 -183.2 98.6 218.0 7.299 0.700 -2.025 22
C8 72.9 20.0 25.2 74.0 8.3 18.1 3.103 -2.148 -2.905 25
C9 68.5 -106.2 76.3 60.8 -116.8 78.8 -2.665 -4.648 2.890 39
C10 168.3 -214.2 71.4 162.7 -210.6 71.4 -2.723 3.763 0.398 14
C11 282.9 -188.2 6.7 277.9 -177.5 1.9 -7.755 12.074 -3.061 91
N12 380.2 -270.3 -8.6 386.4 -276.0 -6.6 12.030 -14.346 2.088 80
O13 371.4 -383.7 53.6 370.6 -382.5 51.2 -2.229 2.766 -0.843 4
O14 490.3 -256.8 -65.2 485.7 -245.5 -70.9 -2.201 3.742 -1.254 30
C15 284.3 -55.9 -61.4 294.7 -54.2 -59.3 9.785 -4.430 -0.354 47
C16 201.5 42.1 -48.1 191.7 38.5 -50.2 -10.059 7.245 1.611 35
H17 -403.6 63.4 -172.7 -406.8 63.1 -175.7 0.302 -7.044 -9.015 14
H18 -444.1 67.4 -11.2 -444.6 80.4 -4.9 0.869 1.264 -1.736 3
H19 -472.0 208.1 -111.3 -467.2 219.5 -113.6 -1.006 1.688 -0.852 8
H20 -216.2 -9.4 -15.4 -205.5 -23.9 -12.3 0.780 -1.521 -0.353 15
H21 -115.1 45.5 -157.6 -131.1 42.0 -157.0 -0.398 -0.565 -1.563 4
H22 -2.4 205.6 -8.1 -3.1 204.9 -10.9 -0.974 0.811 -0.368 1
H23 6.8 165.0 234.5 3.0 172.4 235.0 0.708 -0.215 0.184 -2
H24 -25.2 -141.7 129.4 -29.8 -141.1 132.9 1.635 1.068 -0.986 -5
H25 151.7 -306.7 118.3 154.3 -307.5 117.8 -0.573 -1.430 0.863 0
H26 382.6 -27.5 -107.0 386.3 -32.7 -112.0 -1.510 -1.161 0.098 0
H27 199.0 148.0 -92.0 203.0 135.4 -97.0 1.784 -2.928 0.425 21

Sum of the work: 668 zJ. Energy above the relaxed shape: 655 zJ